Electron affinities of radicals (calculated, gas phase, 298.15 K, machine-learned potential, ±0.02 eV):

{"radical": "[NH]N1CCN(O)CC1", "anion": "[NH-]N1CCN(O)CC1", "electron_affinity_ev": 0.338}
{"radical": "NN1CCN([O])CC1", "anion": "NN1CCN([O-])CC1", "electron_affinity_ev": 0.717}
{"radical": "N[C]1CC(=O)NC1=O", "anion": "N[C-]1CC(=O)NC1=O", "electron_affinity_ev": 1.464}
{"radical": "[NH]C1CC(=O)NC1=O", "anion": "[NH-]C1CC(=O)NC1=O", "electron_affinity_ev": 1.694}
{"radical": "[CH2]C(=O)NC1CCC(C(F)(F)F)CC1", "anion": "[CH2-]C(=O)NC1CCC(C(F)(F)F)CC1", "electron_affinity_ev": 1.754}
{"radical": "[CH2]C(=O)c1cccc(C=C)n1", "anion": "C=Cc1cccc(C([CH2-])=O)n1", "electron_affinity_ev": 2.072}
{"radical": "NC1[CH]C(=O)NC1=O", "anion": "NC1[CH-]C(=O)NC1=O", "electron_affinity_ev": 2.355}
{"radical": "O=C[CH]C(O)Cc1ccccc1", "anion": "O=C[CH-]C(O)Cc1ccccc1", "electron_affinity_ev": 2.392}
{"radical": "[O]C(CC=O)Cc1ccccc1", "anion": "O=CCC([O-])Cc1ccccc1", "electron_affinity_ev": 2.622}
{"radical": "CC(C)C1=Cc2cccc(C(F)(F)F)c2[N]1", "anion": "CC(C)c1cc2cccc(C(F)(F)F)c2[n-]1", "electron_affinity_ev": 2.899}
{"radical": "O=C([N]C1CCCCC1)c1ccccc1", "anion": "O=C([N-]C1CCCCC1)c1ccccc1", "electron_affinity_ev": 2.947}
{"radical": "CC(=O)[N]C1CCC(C(F)(F)F)CC1", "anion": "CC(=O)[N-]C1CCC(C(F)(F)F)CC1", "electron_affinity_ev": 2.960}